Deprotonation enthalpies, calculated (gas phase, 298.15 K, ±2 kJ/mol):

C=CCC(=O)Nc1cccc(C2CC2)c1

ion formed: atom, deprotonation enthalpy (kJ/mol)
C=CCC(=O)[N-]c1cccc(C2CC2)c1: N, 1449
C=C[CH-]C(=O)Nc1cccc(C2CC2)c1: C, 1480

C=CCC(=O)Nc1cccc(C=C)c1

C=CCC(=O)[N-]c1cccc(C=C)c1: N, 1445
C=C[CH-]C(=O)Nc1cccc(C=C)c1: C, 1472

C=CCC(=O)Nc1cccc(C=O)c1

C=CCC(=O)[N-]c1cccc(C=O)c1: N, 1420
C=C[CH-]C(=O)Nc1cccc(C=O)c1: C, 1464

C=CCC(=O)Nc1cccc(F)c1

C=CCC(=O)[N-]c1cccc(F)c1: N, 1434
C=C[CH-]C(=O)Nc1cccc(F)c1: C, 1463

C=CCC(=O)Nc1cccc(O)c1

C=CCC(=O)Nc1cccc([O-])c1: O, 1435
C=CCC(=O)[N-]c1cccc(O)c1: N, 1443
C=C[CH-]C(=O)Nc1cccc(O)c1: C, 1467

C=CCC(=O)Nc1cccc(OC(C)=O)c1

C=CCC(=O)[N-]c1cccc(OC(C)=O)c1: N, 1433
C=C[CH-]C(=O)Nc1cccc(OC(C)=O)c1: C, 1465
C=CCC(=O)Nc1cccc(OC([CH2-])=O)c1: C, 1505